Computed positions (pm), relaxed molecules. Atoms in the order of the SMILES, hydrogens last

atom x y z
C1 292.7 28.1 -216.9
C2 195.6 -31.8 -148.4
C3 66.4 36.0 -116.3
C4 -53.3 -33.2 -179.0
O5 -61.9 -163.2 -121.2
O6 51.7 30.7 27.0
C7 -37.1 116.9 81.5
O8 -92.4 203.6 18.7
C9 -60.1 83.3 224.9
B10 -149.7 -48.3 242.6
O11 -226.7 -64.2 354.1
O12 -153.5 -149.9 154.1
H13 384.2 -23.7 -241.4
H14 282.9 130.6 -250.1
H15 205.6 -134.2 -114.8
H16 67.8 140.0 -148.8
H17 -143.5 24.4 -158.5
H18 -37.9 -39.1 -287.0
H19 -139.9 -207.2 -155.5
H20 36.1 62.8 272.3
H21 -105.6 169.1 273.7
H22 -223.2 10.8 413.3
H23 -98.3 -141.5 75.3

Bonds of each atom but hydrogen, with their lengths:
C1: C2 133.1, H13 108.0, H14 108.2
C2: C1 133.1, C3 149.4, H15 108.2
C3: C2 149.4, C4 151.8, O6 144.1, H16 109.0
C4: C3 151.8, O5 142.5, H17 109.0, H18 109.3
O5: C4 142.5, H19 95.9
O6: C3 144.1, C7 135.2
C7: O6 135.2, O8 120.5, C9 149.1
O8: C7 120.5
C9: C7 149.1, B10 160.2, H20 109.2, H21 108.7
B10: C9 160.2, O11 136.4, O12 134.8
O11: B10 136.4, H22 95.6
O12: B10 134.8, H23 96.6

Double bonds: C1=C2, C7=O8

SMILES: C=C[C@@H](CO)OC(=O)CB(O)O


atom x y z
C1 173.1 -161.7 423.4
C2 59.7 -138.1 389.2
C3 -76.5 -109.0 361.5
C4 -133.9 -100.8 240.4
C5 -61.2 -121.4 113.4
O6 55.3 -150.1 102.2
O7 -145.2 -103.8 9.4
C8 -84.9 -117.1 -121.2
C9 -21.9 11.5 -165.7
C10 -99.9 109.5 -226.9
C11 -44.3 230.2 -267.3
C12 90.6 250.7 -245.2
F13 145.5 366.9 -284.1
C14 171.2 155.9 -185.0
C15 113.9 35.7 -145.0
H16 273.9 -183.0 448.9
H17 -139.0 -91.7 448.2
H18 -238.9 -77.4 232.5
H19 -167.7 -144.0 -186.0
H20 -12.2 -197.8 -118.2
H21 -205.2 91.3 -243.5
H22 -103.1 307.1 -315.0
H23 276.2 176.5 -169.8
H24 174.2 -39.4 -96.1

Bonds of each atom but hydrogen, with their lengths:
C1: C2 120.8, H16 106.1
C2: C1 120.8, C3 142.0
C3: C2 142.0, C4 134.3, H17 108.3
C4: C3 134.3, C5 147.8, H18 107.9
C5: C4 147.8, O6 120.5, O7 134.8
O6: C5 120.5
O7: C5 134.8, C8 144.5
C8: O7 144.5, C9 150.0, H19 108.5, H20 108.7
C9: C8 150.0, C10 139.4, C15 139.5
C10: C9 139.4, C11 138.9, H21 108.1
C11: C10 138.9, C12 138.2, H22 107.9
C12: C11 138.2, F13 134.3, C14 138.2
F13: C12 134.3
C14: C12 138.2, C15 139.0, H23 108.1
C15: C9 139.5, C14 139.0, H24 108.0

Double bonds: C3=C4, C5=O6
Triple bond: C1#C2
Aromatic bonds: C9:C10, C9:C15, C10:C11, C11:C12, C12:C14, C14:C15

SMILES: C#C/C=C\C(=O)OCc1ccc(F)cc1


atom x y z
F1 -311.2 87.1 -47.5
C2 -184.8 131.2 -52.5
F3 -188.1 263.7 -33.0
F4 -140.8 110.8 -177.1
C5 -99.3 63.3 50.7
C6 49.6 87.1 41.2
C7 80.7 -41.9 18.5
Si8 241.1 -131.0 -7.7
C9 -65.6 -86.1 22.2
H10 -144.5 82.4 148.0
H11 108.4 177.2 50.7
H12 239.9 -199.2 -138.6
H13 259.9 -232.9 97.4
H14 351.5 -33.5 -3.0
H15 -104.9 -124.0 -72.0
H16 -92.3 -154.2 102.8

Bonds of each atom but hydrogen, with their lengths:
F1: C2 134.0
C2: F1 134.0, F3 134.0, F4 133.7, C5 150.2
F3: C2 134.0
F4: C2 133.7
C5: C2 150.2, C6 151.1, C9 155.8, H10 109.0
C6: C5 151.1, C7 134.6, H11 108.0
C7: C6 134.6, Si8 185.3, C9 152.9
Si8: C7 185.3, H12 147.6, H13 147.6, H14 147.4
C9: C5 155.8, C7 152.9, H15 108.9, H16 108.8

Double bond: C6=C7

SMILES: FC(F)(F)[C@@H]1C=C([SiH3])C1


atom x y z
C1 -200.4 413.7 247.5
C2 -164.4 362.4 108.1
C3 -32.7 291.7 106.8
C4 -15.4 163.4 72.2
C5 113.7 97.5 73.0
C6 133.9 -30.9 41.6
O7 29.2 -114.4 12.9
C8 53.0 -216.9 -75.2
C9 151.4 -210.9 -173.1
C10 167.0 -318.5 -260.1
C11 85.0 -430.0 -250.4
C12 -14.1 -433.9 -152.5
C13 -30.3 -327.8 -64.6
H14 -122.6 479.9 285.6
H15 -294.0 469.3 245.8
H16 -210.9 330.9 317.4
H17 -160.7 447.2 39.1
H18 -242.0 295.1 71.6
H19 53.8 349.6 138.2
H20 -100.9 104.3 41.5
H21 200.8 154.7 101.9
H22 231.6 -77.4 42.5
H23 213.3 -122.9 -183.0
H24 243.5 -313.9 -336.4
H25 97.4 -512.8 -318.5
H26 -78.7 -520.1 -144.4
H27 -106.2 -329.2 12.3

Bonds of each atom but hydrogen, with their lengths:
C1: C2 152.8, H14 109.0, H15 108.9, H16 108.9
C2: C1 152.8, C3 149.5, H17 109.4, H18 109.0
C3: C2 149.5, C4 134.0, H19 108.7
C4: C3 134.0, C5 144.9, H20 108.4
C5: C4 144.9, C6 133.7, H21 108.1
C6: C5 133.7, O7 137.0, H22 108.2
O7: C6 137.0, C8 137.2
C8: O7 137.2, C9 138.9, C13 139.1
C9: C8 138.9, C10 139.2, H23 108.0
C10: C9 139.2, C11 138.7, H24 108.1
C11: C10 138.7, C12 139.4, H25 107.9
C12: C11 139.4, C13 138.7, H26 108.0
C13: C8 139.1, C12 138.7, H27 108.1

Double bonds: C3=C4, C5=C6
Aromatic bonds: C8:C9, C8:C13, C9:C10, C10:C11, C11:C12, C12:C13

SMILES: CC/C=C/C=C\Oc1ccccc1


atom x y z
N1 -76.7 -87.3 153.7
C2 -34.7 -1.5 45.7
O3 -138.1 83.9 -3.2
C4 80.1 83.9 96.6
F5 32.0 159.0 204.4
C6 5.7 -89.3 -72.0
C7 50.6 -16.0 -195.8
F8 176.9 39.6 -175.3
H9 -161.8 -135.5 128.1
H10 -95.5 -32.8 236.9
H11 -158.4 147.1 66.5
H12 114.3 153.4 20.8
H13 161.9 22.2 132.8
H14 83.5 -158.4 -39.8
H15 -82.1 -148.7 -98.4
H16 -17.4 65.0 -221.3
H17 59.5 -84.6 -279.8

Bonds of each atom but hydrogen, with their lengths:
N1: C2 144.2, H9 101.1, H10 101.2
C2: N1 144.2, O3 142.7, C4 151.9, C6 152.3
O3: C2 142.7, H11 96.3
C4: C2 151.9, F5 139.9, H12 108.4, H13 108.7
F5: C4 139.9
C6: C2 152.3, C7 150.7, H14 108.9, H15 109.2
C7: C6 150.7, F8 139.5, H16 108.8, H17 108.8
F8: C7 139.5

SMILES: N[C@@](O)(CF)CCF


atom x y z
N1 36.9 236.6 -20.5
C2 100.3 111.7 -62.7
C3 106.9 16.3 54.2
C4 151.3 -127.8 22.8
O5 247.3 -178.7 -28.6
N6 35.8 -178.4 75.8
C7 -24.6 -49.0 106.5
C8 -151.3 -20.3 31.4
C9 -184.5 -88.1 -93.5
O10 -244.9 -128.8 29.9
H11 96.8 285.1 45.3
H12 25.3 298.6 -99.6
H13 39.8 68.6 -142.4
H14 201.6 124.0 -102.3
H15 166.4 58.9 135.1
H16 0.0 -272.1 83.8
H17 -41.6 -34.1 213.2
H18 -194.9 77.0 50.4
H19 -251.7 -39.8 -163.2
H20 -114.8 -159.5 -135.4

Bonds of each atom but hydrogen, with their lengths:
N1: C2 146.3, H11 101.3, H12 101.2
C2: N1 146.3, C3 151.0, H13 108.9, H14 109.5
C3: C2 151.0, C4 154.0, C7 155.9, H15 109.1
C4: C3 154.0, O5 120.2, N6 136.8
O5: C4 120.2
N6: C4 136.8, C7 146.1, H16 100.6
C7: C3 155.9, N6 146.1, C8 150.1, H17 109.1
C8: C7 150.1, C9 145.9, O10 143.3, H18 108.3
C9: C8 145.9, O10 143.3, H19 108.2, H20 108.2
O10: C8 143.3, C9 143.3

Double bond: C4=O5

SMILES: NC[C@@H]1C(=O)N[C@@H]1[C@H]1CO1


atom x y z
C1 -88.7 136.1 457.3
C2 -86.6 113.2 313.6
C3 -85.4 94.4 194.4
C4 -81.7 70.8 53.5
O5 -175.5 133.1 -16.6
C6 12.3 -10.3 -3.2
C7 13.5 -32.1 -145.8
O8 -69.3 20.9 -221.2
C9 119.7 -122.8 -202.4
C10 109.5 -135.5 -352.5
F11 209.9 -220.8 -396.6
H12 4.4 103.1 502.8
H13 -170.8 81.3 503.2
H14 -102.2 241.9 478.8
H15 -159.9 106.9 -110.9
H16 85.5 -57.9 59.8
H17 217.8 -84.0 -174.4
H18 110.7 -221.0 -155.6
H19 122.8 -39.5 -401.8
H20 13.9 -177.7 -382.5

Bonds of each atom but hydrogen, with their lengths:
C1: C2 145.5, H12 108.8, H13 108.9, H14 108.8
C2: C1 145.5, C3 120.7
C3: C2 120.7, C4 142.9
C4: C3 142.9, O5 132.6, C6 136.5
O5: C4 132.6, H15 99.1
C6: C4 136.5, C7 144.3, H16 107.7
C7: C6 144.3, O8 123.9, C9 150.7
O8: C7 123.9
C9: C7 150.7, C10 151.0, H17 109.1, H18 109.2
C10: C9 151.0, F11 138.9, H19 108.7, H20 108.7
F11: C10 138.9

Double bonds: C4=C6, C7=O8
Triple bond: C2#C3

SMILES: CC#C/C(O)=C/C(=O)CCF


atom x y z
N1 -132.2 107.0 341.2
C2 -164.2 50.7 245.4
C3 -200.3 -22.4 123.8
C4 -105.4 -139.2 96.5
C5 41.0 -97.4 82.2
N6 118.4 -218.1 53.0
C7 58.7 3.4 -28.8
C8 75.7 138.5 0.7
C9 86.5 233.2 -100.9
C10 80.9 189.7 -231.9
F11 91.7 280.0 -330.7
C12 64.8 56.3 -265.0
C13 53.7 -36.6 -162.4
H14 -302.5 -58.3 134.6
H15 -198.6 48.1 40.6
H16 -113.7 -212.1 177.4
H17 -136.3 -188.5 4.4
H18 71.6 -49.1 175.8
H19 109.9 -284.0 129.2
H20 216.6 -195.1 44.7
H21 80.0 170.7 104.0
H22 99.8 338.1 -79.5
H23 61.6 27.0 -368.8
H24 42.4 -141.6 -185.4

Bonds of each atom but hydrogen, with their lengths:
N1: C2 115.6
C2: N1 115.6, C3 146.4
C3: C2 146.4, C4 152.9, H14 108.9, H15 109.1
C4: C3 152.9, C5 152.9, H16 109.2, H17 108.9
C5: C4 152.9, N6 146.3, C7 151.0, H18 109.7
N6: C5 146.3, H19 101.1, H20 101.2
C7: C5 151.0, C8 139.3, C13 139.5
C8: C7 139.3, C9 139.3, H21 108.3
C9: C8 139.3, C10 138.1, H22 107.9
C10: C9 138.1, F11 134.3, C12 138.4
F11: C10 134.3
C12: C10 138.4, C13 138.9, H23 107.9
C13: C7 139.5, C12 138.9, H24 108.1

Triple bond: N1#C2
Aromatic bonds: C7:C8, C7:C13, C8:C9, C9:C10, C10:C12, C12:C13

SMILES: N#CCC[C@@H](N)c1ccc(F)cc1